Conformers, calculated (gas phase, atoms numbered as in the SMILES, hydrogens last, machine-learned potential, ±0.004 eV)

CC(=O)[C@@H]1C[C@@H]1/C=C/C=O:

conformer: shape | relative energy (eV)
- 1: C1-C2-C4-C5 -162°; C5-C6-C7-C8 148°; C7-C8-C9-O10 -180° | 0.000
- 2: C1-C2-C4-C5 -178°; C5-C6-C7-C8 -2°; C7-C8-C9-O10 1° | 0.177

CC(=O)[C@@H]1C[C@@H]1/C=C\C=O:

- 1: C1-C2-C4-C5 -164°; C5-C6-C7-C8 149°; C7-C8-C9-O10 2° | 0.000
- 2: C1-C2-C4-C5 -164°; C5-C6-C7-C8 149°; C7-C8-C9-O10 179° | 0.005